Computed proton affinities (isolated molecules, 298.15 K, from a machine-learned potential, ±0.02 eV)

CC(C)(C)CN(C=O)CCCl

ion formed,atom,proton affinity (eV)
CC(C)(C)CN(C=[OH+])CCCl,O,9.285

OB(O)c1cccc(CCl)c1

ion formed,atom,proton affinity (eV)
OB([OH2+])c1cccc(CCl)c1,O,7.949

C=CC(OCC=CC1CC1)C(C)=O

ion formed,atom,proton affinity (eV)
C=CC([OH+]CC=CC1CC1)C(C)=O,O,9.132
C=CC(OCC=CC1CC1)C(C)=[OH+],O,8.989